Conformers (computed, isolated molecules, atoms numbered as in the SMILES, hydrogens last, ±0.1 kcal/mol)

CC(=O)ON1CCC(CN)CC1:

{"conformer": "1", "shape": "C1-C2-O4-N5 178°; C2-O4-N5-C6 -156°; C7-C8-C9-N10 -62°; C8-C9-N10-H23 -70°; O4 on N5 equatorial; C9 on C8 equatorial", "relative_energy_kcal_per_mol": 0.00}
{"conformer": "2", "shape": "C1-C2-O4-N5 -178°; C2-O4-N5-C6 -87°; C7-C8-C9-N10 -176°; C8-C9-N10-H23 -62°; O4 on N5 equatorial; C9 on C8 equatorial", "relative_energy_kcal_per_mol": 0.29}
{"conformer": "3", "shape": "C1-C2-O4-N5 0°; C2-O4-N5-C6 122°; C7-C8-C9-N10 62°; C8-C9-N10-H23 168°; O4 on N5 equatorial; C9 on C8 equatorial", "relative_energy_kcal_per_mol": 1.51}
{"conformer": "4", "shape": "C1-C2-O4-N5 -180°; C2-O4-N5-C6 -121°; C7-C8-C9-N10 62°; C8-C9-N10-H23 -59°; O4 on N5 equatorial; C9 on C8 equatorial", "relative_energy_kcal_per_mol": 1.59}
{"conformer": "5", "shape": "C1-C2-O4-N5 0°; C2-O4-N5-C6 122°; C7-C8-C9-N10 62°; C8-C9-N10-H23 -63°; O4 on N5 equatorial; C9 on C8 equatorial", "relative_energy_kcal_per_mol": 1.68}

CC(=O)ON1CCC([N+](=O)[O-])CC1:

{"conformer": "1", "shape": "C1-C2-O4-N5 177°; C2-O4-N5-C6 -157°; C7-C8-N9-O10 13°; O4 on N5 equatorial; N9 on C8 axial", "relative_energy_kcal_per_mol": 0.00}
{"conformer": "2", "shape": "C1-C2-O4-N5 175°; C2-O4-N5-C6 87°; C7-C8-N9-O10 -58°; O4 on N5 equatorial; N9 on C8 equatorial", "relative_energy_kcal_per_mol": 0.14}
{"conformer": "3", "shape": "C1-C2-O4-N5 -180°; C2-O4-N5-C6 -122°; C7-C8-N9-O10 -61°; O4 on N5 axial; N9 on C8 equatorial", "relative_energy_kcal_per_mol": 1.93}
{"conformer": "4", "shape": "C1-C2-O4-N5 0°; C2-O4-N5-C6 121°; C7-C8-N9-O10 -60°; O4 on N5 equatorial; N9 on C8 equatorial", "relative_energy_kcal_per_mol": 1.95}
{"conformer": "5", "shape": "C1-C2-O4-N5 180°; C2-O4-N5-C6 -63°; C7-C8-N9-O10 119°; O4 on N5 equatorial; N9 on C8 equatorial", "relative_energy_kcal_per_mol": 2.73}

CC(C)(C)C1CCN(C(F)(F)F)CC1:

{"conformer": "1", "shape": "C1-C2-C5-C6 58°; C7-N8-C9-F10 -64°; C2 on C5 equatorial; C9 on N8 equatorial", "relative_energy_kcal_per_mol": 0.00}
{"conformer": "2", "shape": "C1-C2-C5-C6 -59°; C7-N8-C9-F10 173°; C2 on C5 equatorial; C9 on N8 axial", "relative_energy_kcal_per_mol": 1.77}
{"conformer": "3", "shape": "C1-C2-C5-C6 -51°; C7-N8-C9-F10 178°", "relative_energy_kcal_per_mol": 5.07}
{"conformer": "4", "shape": "C1-C2-C5-C6 162°; C7-N8-C9-F10 -56°; C2 on C5 axial; C9 on N8 equatorial", "relative_energy_kcal_per_mol": 5.13}
{"conformer": "5", "shape": "C1-C2-C5-C6 66°; C7-N8-C9-F10 178°", "relative_energy_kcal_per_mol": 5.74}

CC(C)(C)C1CCN(Cc2ccccc2)CC1:

{"conformer": "1", "shape": "C1-C2-C5-C6 -64°; C7-N8-C9-C10 171°; N8-C9-C10-C11 -53°; C2 on C5 equatorial; C9 on N8 equatorial", "relative_energy_kcal_per_mol": 0.00}
{"conformer": "2", "shape": "C1-C2-C5-C6 -175°; C7-N8-C9-C10 -63°; N8-C9-C10-C11 -90°; C2 on C5 equatorial; C9 on N8 equatorial", "relative_energy_kcal_per_mol": 1.29}
{"conformer": "3", "shape": "C1-C2-C5-C6 -68°; C7-N8-C9-C10 169°; N8-C9-C10-C11 134°", "relative_energy_kcal_per_mol": 5.65}
{"conformer": "4", "shape": "C1-C2-C5-C6 53°; C7-N8-C9-C10 -64°; N8-C9-C10-C11 -84°", "relative_energy_kcal_per_mol": 7.17}

CC(C)(C)N1CCC(CN)CC1:

{"conformer": "1", "shape": "C1-C2-N5-C6 64°; C7-C8-C9-N10 -62°; C8-C9-N10-H29 -56°; C2 on N5 equatorial; C9 on C8 equatorial", "relative_energy_kcal_per_mol": 0.00}
{"conformer": "2", "shape": "C1-C2-N5-C6 63°; C7-C8-C9-N10 -174°; C8-C9-N10-H29 68°; C2 on N5 equatorial; C9 on C8 equatorial", "relative_energy_kcal_per_mol": 0.05}
{"conformer": "3", "shape": "C1-C2-N5-C6 -64°; C7-C8-C9-N10 -62°; C8-C9-N10-H29 -59°; C2 on N5 equatorial; C9 on C8 equatorial", "relative_energy_kcal_per_mol": 0.55}
{"conformer": "4", "shape": "C1-C2-N5-C6 175°; C7-C8-C9-N10 -62°; C8-C9-N10-H29 170°; C2 on N5 equatorial; C9 on C8 equatorial", "relative_energy_kcal_per_mol": 0.78}
{"conformer": "5", "shape": "C1-C2-N5-C6 -48°; C7-C8-C9-N10 67°; C8-C9-N10-H29 57°", "relative_energy_kcal_per_mol": 5.16}

CC(C)(C)N1CCC(CO)CC1:

{"conformer": "1", "shape": "C1-C2-N5-C6 58°; C7-C8-C9-O10 62°; C8-C9-O10-H29 -179°; C2 on N5 equatorial; C9 on C8 equatorial", "relative_energy_kcal_per_mol": 0.00}
{"conformer": "2", "shape": "C1-C2-N5-C6 59°; C7-C8-C9-O10 178°; C8-C9-O10-H29 -64°; C2 on N5 equatorial; C9 on C8 equatorial", "relative_energy_kcal_per_mol": 0.12}
{"conformer": "3", "shape": "C1-C2-N5-C6 -64°; C7-C8-C9-O10 -64°; C8-C9-O10-H29 66°; C2 on N5 equatorial; C9 on C8 equatorial", "relative_energy_kcal_per_mol": 0.52}
{"conformer": "4", "shape": "C1-C2-N5-C6 176°; C7-C8-C9-O10 176°; C8-C9-O10-H29 -64°", "relative_energy_kcal_per_mol": 4.95}
{"conformer": "5", "shape": "C1-C2-N5-C6 -67°; C7-C8-C9-O10 174°; C8-C9-O10-H29 179°", "relative_energy_kcal_per_mol": 5.04}